Conformers, computed (isolated molecules, atoms numbered as in the SMILES, hydrogens last, ±0.4 kJ/mol):

NN[C@@H]1CC[C@@H](Br)[C@@H](SCOC(F)(F)F)[C@H]1N

{"conformer": "1", "shape": "H18-N1-N2-C3 -86°; N1-N2-C3-C4 -68°; C6-C8-S9-C10 -108°; C8-S9-C10-O11 -74°; S9-C10-O11-C12 165°; N2 on C3 equatorial; Br7 on C6 equatorial; S9 on C8 axial; N17 on C16 equatorial", "delta_e_kj_per_mol": 0.00}
{"conformer": "2", "shape": "H18-N1-N2-C3 -90°; N1-N2-C3-C4 73°; C6-C8-S9-C10 -154°; C8-S9-C10-O11 65°; S9-C10-O11-C12 -147°; N2 on C3 equatorial; Br7 on C6 equatorial; S9 on C8 axial; N17 on C16 equatorial", "delta_e_kj_per_mol": 11.55}
{"conformer": "3", "shape": "H18-N1-N2-C3 175°; N1-N2-C3-C4 -67°; C6-C8-S9-C10 -154°; C8-S9-C10-O11 67°; S9-C10-O11-C12 -144°; N2 on C3 equatorial; Br7 on C6 equatorial; S9 on C8 axial; N17 on C16 equatorial", "delta_e_kj_per_mol": 13.93}
{"conformer": "4", "shape": "H18-N1-N2-C3 94°; N1-N2-C3-C4 70°; C6-C8-S9-C10 -110°; C8-S9-C10-O11 -172°; S9-C10-O11-C12 -168°; N2 on C3 equatorial; Br7 on C6 equatorial; S9 on C8 axial; N17 on C16 equatorial", "delta_e_kj_per_mol": 15.72}

NN[C@@H]1CC[C@@H](Br)[C@H](SCOC(F)(F)F)[C@H]1N

{"conformer": "1", "shape": "H18-N1-N2-C3 -151°; N1-N2-C3-C4 -64°; C6-C8-S9-C10 -40°; C8-S9-C10-O11 -68°; S9-C10-O11-C12 169°; N2 on C3 equatorial; Br7 on C6 equatorial; S9 on C8 equatorial; N17 on C16 equatorial", "delta_e_kj_per_mol": 0.00}
{"conformer": "2", "shape": "H18-N1-N2-C3 37°; N1-N2-C3-C4 64°; C6-C8-S9-C10 107°; C8-S9-C10-O11 71°; S9-C10-O11-C12 -151°; N2 on C3 equatorial; Br7 on C6 equatorial; S9 on C8 equatorial; N17 on C16 equatorial", "delta_e_kj_per_mol": 3.32}
{"conformer": "3", "shape": "H18-N1-N2-C3 -70°; N1-N2-C3-C4 -154°; C6-C8-S9-C10 108°; C8-S9-C10-O11 70°; S9-C10-O11-C12 -154°; N2 on C3 equatorial; Br7 on C6 equatorial; S9 on C8 equatorial; N17 on C16 equatorial; hydrogen bond N1-H···N17 2.14 Å", "delta_e_kj_per_mol": 8.40}
{"conformer": "4", "shape": "H18-N1-N2-C3 30°; N1-N2-C3-C4 72°; C6-C8-S9-C10 134°; C8-S9-C10-O11 -76°; S9-C10-O11-C12 153°; N2 on C3 equatorial; Br7 on C6 equatorial; S9 on C8 equatorial; N17 on C16 equatorial", "delta_e_kj_per_mol": 12.83}
{"conformer": "5", "shape": "H18-N1-N2-C3 -31°; N1-N2-C3-C4 -76°; C6-C8-S9-C10 118°; C8-S9-C10-O11 70°; S9-C10-O11-C12 -166°", "delta_e_kj_per_mol": 14.11}

NN[C@@H]1CC[C@H](Br)[C@@H](SCOC(F)(F)F)[C@@H]1N

{"conformer": "1", "shape": "H18-N1-N2-C3 39°; N1-N2-C3-C4 -157°; C6-C8-S9-C10 46°; C8-S9-C10-O11 71°; S9-C10-O11-C12 -163°; N2 on C3 axial; Br7 on C6 equatorial; S9 on C8 equatorial; N17 on C16 equatorial", "delta_e_kj_per_mol": 0.00}
{"conformer": "2", "shape": "H18-N1-N2-C3 38°; N1-N2-C3-C4 -155°; C6-C8-S9-C10 -111°; C8-S9-C10-O11 -75°; S9-C10-O11-C12 162°; N2 on C3 axial; Br7 on C6 equatorial; S9 on C8 equatorial; N17 on C16 equatorial", "delta_e_kj_per_mol": 1.47}
{"conformer": "3", "shape": "H18-N1-N2-C3 -70°; N1-N2-C3-C4 -155°; C6-C8-S9-C10 -110°; C8-S9-C10-O11 -75°; S9-C10-O11-C12 165°; N2 on C3 axial; Br7 on C6 equatorial; S9 on C8 equatorial; N17 on C16 equatorial; hydrogen bond N1-H···N17 2.15 Å", "delta_e_kj_per_mol": 6.66}
{"conformer": "4", "shape": "H18-N1-N2-C3 -158°; N1-N2-C3-C4 -166°; C6-C8-S9-C10 -86°; C8-S9-C10-O11 76°; S9-C10-O11-C12 -174°; N2 on C3 equatorial; Br7 on C6 axial; S9 on C8 axial; N17 on C16 axial", "delta_e_kj_per_mol": 11.68}
{"conformer": "5", "shape": "H18-N1-N2-C3 35°; N1-N2-C3-C4 -57°; C6-C8-S9-C10 -135°; C8-S9-C10-O11 -67°; S9-C10-O11-C12 173°; N2 on C3 equatorial; Br7 on C6 axial; S9 on C8 axial; N17 on C16 axial", "delta_e_kj_per_mol": 12.84}